**Computed proton affinities of CC1CCCC1C(N)=O (isolated molecules, 298.15 K, from a machine-learned potential, ±0.5 kcal/mol)**

| ion formed | atom | proton affinity (kcal/mol) |
| --- | --- | --- |
| CC1CCCC1C(N)=[OH+] | O | 214.2 |